Conformers, computed (gas phase, atoms numbered as in the SMILES, hydrogens last, ±0.004 eV)

**O=Cc1cccc([C@H](O)[C@]2(Sc3nnn[nH]3)CC[C@@H](C(F)F)C2)c1**

conformer,shape,ΔE (eV)
1,O1-C2-C3-C4 158°; C6-C7-C8-O9 33°; C7-C8-O9-H30 56°; C7-C8-C10-S11 -68°; C8-C10-S11-C12 87°; hydrogen bond N16-H···O1 2.07 Å,0.000
2,O1-C2-C3-C4 -156°; C6-C7-C8-O9 -144°; C7-C8-O9-H30 177°; C7-C8-C10-S11 67°; C8-C10-S11-C12 -90°; hydrogen bond N16-H···O1 2.01 Å,0.027
3,O1-C2-C3-C4 -1°; C6-C7-C8-O9 -146°; C7-C8-O9-H30 -73°; C7-C8-C10-S11 49°; C8-C10-S11-C12 79°; hydrogen bond O9-H···N13 1.93 Å,0.029
4,O1-C2-C3-C4 -1°; C6-C7-C8-O9 -148°; C7-C8-O9-H30 -77°; C7-C8-C10-S11 47°; C8-C10-S11-C12 80°; hydrogen bond O9-H···N13 1.90 Å,0.030
5,O1-C2-C3-C4 0°; C6-C7-C8-O9 -141°; C7-C8-O9-H30 52°; C7-C8-C10-S11 59°; C8-C10-S11-C12 89°; hydrogen bond N16-H···O9 1.93 Å,0.098

**C/N=N/Cc1ccc(OC)cc1**

conformer,shape,ΔE (eV)
1,N2-N3-C4-C5 108°; N3-C4-C5-C6 98°; C7-C8-O9-C10 1°,0.000
2,N2-N3-C4-C5 -111°; N3-C4-C5-C6 88°; C7-C8-O9-C10 180°,0.001
3,N2-N3-C4-C5 -112°; N3-C4-C5-C6 -92°; C7-C8-O9-C10 -179°,0.002

**C=C[C@H](CN)CBr**

conformer,shape,ΔE (eV)
1,C1-C2-C3-C4 -113°; C2-C3-C4-N5 -58°; C3-C4-N5-H14 83°; C2-C3-C6-Br7 -171°,0.000
2,C1-C2-C3-C4 -117°; C2-C3-C4-N5 175°; C3-C4-N5-H14 164°; C2-C3-C6-Br7 61°,0.002
3,C1-C2-C3-C4 112°; C2-C3-C4-N5 -65°; C3-C4-N5-H14 70°; C2-C3-C6-Br7 -170°,0.004
4,C1-C2-C3-C4 -110°; C2-C3-C4-N5 67°; C3-C4-N5-H14 -179°; C2-C3-C6-Br7 63°,0.011
5,C1-C2-C3-C4 -110°; C2-C3-C4-N5 63°; C3-C4-N5-H14 64°; C2-C3-C6-Br7 -64°,0.019

17
C=C[C@H](CN)CBr conformer 1, 0.000 eV
C -0.275 2.094 1.297
C -0.221 1.251 0.266
C -0.307 -0.244 0.395
C 1.016 -0.906 -0.000
N 1.384 -0.556 -1.372
C -1.462 -0.728 -0.468
Br -1.854 -2.616 -0.169
H -0.392 1.733 2.310
H -0.203 3.163 1.154
H -0.111 1.643 -0.740
H -0.514 -0.492 1.438
H 1.774 -0.624 0.736
H 0.892 -1.987 0.053
H 1.846 0.342 -1.399
H 2.037 -1.230 -1.745
H -2.382 -0.204 -0.234
H -1.226 -0.638 -1.523

17
C=C[C@H](CN)CBr conformer 2, 0.002 eV
C -1.153 -2.260 -0.502
C -1.119 -1.003 -0.063
C 0.032 -0.069 -0.280
C 0.660 0.342 1.052
N 1.847 1.162 0.827
C -0.340 1.139 -1.127
Br -1.740 2.234 -0.315
H -2.003 -2.899 -0.312
H -0.331 -2.682 -1.065
H -1.959 -0.607 0.496
H 0.796 -0.600 -0.861
H -0.064 0.936 1.611
H 0.855 -0.565 1.633
H 2.112 1.645 1.673
H 2.633 0.582 0.564
H 0.508 1.805 -1.238
H -0.735 0.843 -2.092

17
C=C[C@H](CN)CBr conformer 3, 0.004 eV
C -1.356 1.682 -0.385
C -1.115 0.423 -0.751
C 0.207 -0.294 -0.688
C 0.135 -1.400 0.371
N -0.036 -0.819 1.697
C 1.358 0.659 -0.436
Br 3.077 -0.229 -0.673
H -0.579 2.335 -0.014
H -2.352 2.096 -0.455
H -1.942 -0.182 -1.109
H 0.366 -0.782 -1.654
H -0.662 -2.096 0.085
H 1.073 -1.954 0.361
H -0.960 -0.420 1.794
H 0.064 -1.526 2.411
H 1.363 1.483 -1.142
H 1.358 1.024 0.585

17
C=C[C@H](CN)CBr conformer 4, 0.011 eV
C -1.453 -1.320 1.189
C -0.268 -0.768 0.929
C -0.082 0.489 0.134
C 0.568 0.194 -1.216
N -0.354 -0.583 -2.039
C 0.666 1.558 0.913
Br 2.495 1.048 1.377
H -2.372 -0.866 0.842
H -1.532 -2.236 1.757
H 0.638 -1.247 1.285
H -1.070 0.912 -0.076
H 0.767 1.139 -1.726
H 1.534 -0.295 -1.047
H 0.071 -0.802 -2.930
H -0.556 -1.465 -1.586
H 0.767 2.471 0.334
H 0.183 1.771 1.860